# Bonds broken and formed, computed (gas phase, 298.15 K, bond dissociation enthalpies in kJ/mol, machine-learned potential, ±2 kJ/mol)

N#Cc1cccc(C(=O)CO)c1 + F → N#Cc1cccc(C(=O)CF)c1 + O: ΔH 21.5 kJ/mol
  broken: C-O in N#Cc1cccc(C(=O)CO)c1 375.1, F-H in F 570.3
  formed: C-F in N#Cc1cccc(C(=O)CF)c1 427.5, O-H in O 496.4

NC(=O)CC(=O)c1cccc(C(N)=O)c1 + CCl → C + NC(=O)CC(=O)c1cccc(C(N)=O)c1Cl: ΔH 14.6 kJ/mol
  broken: H-C in NC(=O)CC(=O)c1cccc(C(N)=O)c1 459.9, C-Cl in CCl 349.7
  formed: H-C in C 438.0, C-Cl in NC(=O)CC(=O)c1cccc(C(N)=O)c1Cl 357.0

NC(=O)CC(=O)c1cccc(F)c1 + Br → NBr + O=CCC(=O)c1cccc(F)c1: ΔH 195.5 kJ/mol
  broken: N-C in NC(=O)CC(=O)c1cccc(F)c1 424.4, Br-H in Br 364.7
  formed: N-Br in NBr 217.8, C-H in O=CCC(=O)c1cccc(F)c1 375.8

NC(=O)CC(=O)c1cccc(O)c1 + Cl → NC(=O)C(Cl)C(=O)c1cccc(O)c1 + [H][H]: ΔH 84.8 kJ/mol
  broken: C-H in NC(=O)CC(=O)c1cccc(O)c1 381.5, Cl-H in Cl 431.1
  formed: C-Cl in NC(=O)C(Cl)C(=O)c1cccc(O)c1 292.4, H-H in [H][H] 435.4